# Deprotonation enthalpies (calculated, isolated molecules, 298.15 K, ±0.5 kcal/mol)

## OOCC=CBr

{"ion_formed": "[O-]OCC=CBr", "atom": "O", "deprotonation_enthalpy_kcal_per_mol": 361.6}

## OOCC=CC(F)F

{"ion_formed": "[O-]OCC=CC(F)F", "atom": "O", "deprotonation_enthalpy_kcal_per_mol": 357.0}

## OOCC=CC1CCC1

{"ion_formed": "[O-]OCC=CC1CCC1", "atom": "O", "deprotonation_enthalpy_kcal_per_mol": 369.4}